# Reaction enthalpies from bond strengths, calculated (gas phase, 298.15 K, bond dissociation enthalpies in kcal/mol, ±0.6 kcal/mol)

CC(C)(C)c1cnccc1CN + hydrogen ([H][H]) → methylamine (CN) + 3-tert-butylpyridine (CC(C)(C)c1cccnc1): ΔH -10.7 kcal/mol
  broken: C-C in CC(C)(C)c1cnccc1CN 88.6, H-H in hydrogen ([H][H]) 104.1
  formed: C-H in methylamine (CN) 92.7, C-H in 3-tert-butylpyridine (CC(C)(C)c1cccnc1) 110.7

CC(C)(C)c1cnccc1Cc1ccccc1 + hydrogen bromide (Br) → CC(C)(C)Br + c1ccc(Cc2ccncc2)cc1: ΔH -2.9 kcal/mol
  broken: C-C in CC(C)(C)c1cnccc1Cc1ccccc1 94.0, Br-H in hydrogen bromide (Br) 87.2
  formed: C-Br in CC(C)(C)Br 71.1, C-H in c1ccc(Cc2ccncc2)cc1 113.0